Calculated reaction enthalpies from bond strengths (gas phase, 298.15 K, bond dissociation enthalpies in kcal/mol, machine-learned potential, ±0.5 kcal/mol)

CC(C)C(C)N + C → CC + CC(C)CN
Broken: C-C in CC(C)C(C)N 82.6, C-H in C 104.7
Formed: C-C in CC 90.0, C-H in CC(C)CN 92.3
ΔH = 187.3 - 182.3 = 5.0 kcal/mol

OCC1CN(O)CCO1 + [H][H] → CO + ON1CCOCC1
Broken: C-C in OCC1CN(O)CCO1 87.0, H-H in [H][H] 104.1
Formed: C-H in CO 96.0, C-H in ON1CCOCC1 97.0
ΔH = 191.1 - 193.0 = -1.9 kcal/mol

CC(=O)OCCc1cccc(C(F)(F)F)c1 + BrBr → FC(F)(F)c1cccc(CCBr)c1 + CC(=O)OBr
Broken: C-O in CC(=O)OCCc1cccc(C(F)(F)F)c1 89.9, Br-Br in BrBr 46.0
Formed: C-Br in FC(F)(F)c1cccc(CCBr)c1 71.3, O-Br in CC(=O)OBr 42.5
ΔH = 135.9 - 113.8 = 22.1 kcal/mol